## Reaction enthalpies from bond strengths (computed, gas phase, 298.15 K, bond dissociation enthalpies in kJ/mol, from a machine-learned potential, ±2 kJ/mol)

Oc1ccnc(Br)c1 + ClCl -> Oc1cc(Cl)nc(Br)c1 + Cl; broken C-H in Oc1ccnc(Br)c1 454.1, Cl-Cl in ClCl 242.0; formed C-Cl in Oc1cc(Cl)nc(Br)c1 388.8, H-Cl in Cl 431.1; ΔH 696.1 - 819.9 = -123.8 kJ/mol